Geometry and vibrations (calculated, isolated molecules, Å, at the energy minimum)

CC(C)(C)COC(=S)CCC#N, C9H15NOS

27
CC(C)(C)COC(=S)CCC#N C9H15NOS
C -0.1601 2.2982 0.9549
H -0.3077 2.7922 1.9154
H -1.5814 -0.4307 -0.6304
H 1.7231 -3.1578 -2.0499
C -0.7491 0.0661 1.9292
H -3.2144 0.6788 0.8858
C -2.5354 1.5280 0.9738
S -0.2666 -0.9949 -3.0449
H -1.1964 1.1490 -1.3283
H 0.8862 2.0054 0.8811
C -1.0795 1.0852 0.8421
O 0.4233 0.0345 -0.7126
H 3.3162 -2.8636 -1.3521
C -0.9435 0.4488 -0.5300
H -0.8774 0.5155 2.9144
C 2.2763 -2.5413 -1.3423
H -2.6980 1.9894 1.9477
H 2.6127 -0.9695 -2.7544
C 0.7394 -0.6265 -1.8138
H 0.2757 -0.2911 1.8450
C 1.7336 -2.7667 -0.0019
C 2.1790 -1.0685 -1.7629
H -0.3705 3.0229 0.1664
N 1.2968 -2.9197 1.0575
H 2.7248 -0.4410 -1.0600
H -1.4084 -0.8004 1.8638
H -2.7987 2.2576 0.2065

Vibrational wavenumbers, cm⁻¹: 25, 39, 55, 72, 116, 161, 179, 218, 219, 261, 266, 278, 299, 338, 363, 380, 411, 413, 501, 530, 545, 670, 732, 786, 834, 927, 938, 951, 959, 960, 964, 987, 1018, 1059, 1074, 1083, 1178, 1236, 1239, 1250, 1259, 1302, 1324, 1338, 1366, 1383, 1402, 1407, 1412, 1438, 1478, 1485, 1486, 1491, 1493, 1496, 1514, 1514, 1527, 2297, 3027, 3030, 3035, 3043, 3070, 3076, 3097, 3101, 3105, 3106, 3112, 3120, 3121, 3128, 3143
Zero-point energy: 599.6 kJ/mol
Entropy at 298.15 K (vibrations below 60 cm^-1 counted as 60): 495.5 J/(mol K)
Rotational constants (GHz): 1.069, 0.539, 0.424

CC(C)CC(=S)OCN, C6H13NOS

22
CC(C)CC(=S)OCN C6H13NOS
H 2.0295 0.8421 0.7361
H 1.3133 1.2329 3.0803
O 0.5976 -0.9150 -1.4123
H -0.3708 0.9921 3.5489
H -1.2511 0.3297 -2.9864
H -1.7784 -1.2009 -2.6323
C 0.2305 -1.0260 -2.8294
H 0.9301 -0.4096 -3.3863
H -2.0669 0.2170 1.8468
C 0.0008 0.6917 1.4378
H 0.3895 -2.0800 -3.0284
H -1.0781 -1.1829 1.4237
C 0.4245 0.6290 2.8988
H 0.6493 -0.3992 3.1874
C 1.1593 0.2133 0.5521
C -1.2596 -0.1294 1.2023
S 0.7399 1.7058 -1.7329
H -1.6004 -0.0561 0.1694
H 1.4086 -0.8194 0.8022
N -1.0959 -0.6563 -3.1363
C 0.8299 0.2902 -0.9110
H -0.2015 1.7311 1.1694

Vibrational wavenumbers, cm⁻¹: 38, 59, 90, 137, 183, 230, 253, 261, 306, 360, 378, 407, 439, 455, 609, 645, 739, 795, 836, 867, 930, 933, 940, 974, 980, 1091, 1150, 1178, 1198, 1226, 1244, 1275, 1317, 1330, 1370, 1379, 1400, 1409, 1424, 1444, 1478, 1493, 1499, 1500, 1511, 1515, 1666, 3028, 3030, 3043, 3053, 3101, 3104, 3105, 3112, 3114, 3116, 3172, 3538, 3635
Zero-point energy: 503.0 kJ/mol
Entropy at 298.15 K (vibrations below 60 cm^-1 counted as 60): 429.4 J/(mol K)
Rotational constants (GHz): 2.157, 0.813, 0.709

CC(C)CC(=S)OCOC(F)(F)F, C7H11F3O2S

24
CC(C)CC(=S)OCOC(F)(F)F C7H11F3O2S
H 0.7795 1.4135 -1.7902
C 1.0956 1.0479 -0.8099
O -0.0129 -0.9333 -1.2969
H 0.4567 -0.0538 1.6989
H 0.7117 -2.8251 -1.6595
H -0.2122 1.4242 2.3874
H -0.8863 1.1435 -0.0055
F -1.9938 -1.3947 0.6782
H 1.0254 3.4785 0.4583
H -1.0309 -2.4935 -2.0103
C 0.4779 1.0338 1.6404
F -1.8341 -3.3613 1.5337
H 1.4850 1.3633 1.9032
C 1.1802 -0.4445 -0.8806
C 0.0466 3.0575 0.2217
S 2.4809 -1.3378 -0.5004
C -0.1959 -2.3267 -1.3387
C 0.0991 1.5359 0.2535
C -1.7208 -2.6731 0.4150
H -0.2508 3.4257 -0.7602
F -2.6535 -3.0995 -0.4422
H -0.6650 3.4347 0.9553
O -0.4712 -2.8535 -0.0556
H 2.0887 1.4383 -0.5958

Vibrational wavenumbers, cm⁻¹: 15, 37, 43, 55, 76, 119, 166, 206, 228, 251, 296, 330, 356, 384, 396, 422, 448, 507, 586, 608, 621, 650, 706, 775, 836, 859, 890, 937, 968, 980, 1045, 1070, 1120, 1147, 1161, 1197, 1208, 1212, 1234, 1267, 1287, 1319, 1337, 1357, 1376, 1385, 1410, 1427, 1464, 1478, 1492, 1500, 1511, 1512, 1515, 3029, 3032, 3042, 3055, 3102, 3108, 3115, 3118, 3119, 3120, 3191
Zero-point energy: 483.4 kJ/mol
Entropy at 298.15 K (vibrations below 60 cm^-1 counted as 60): 498.4 J/(mol K)
Rotational constants (GHz): 0.935, 0.453, 0.367

CC(C)CC(=S)OCc1ccc([N+](=O)[O-])cc1, C12H15NO3S

32
CC(C)CC(=S)OCc1ccc([N+](=O)[O-])cc1 C12H15NO3S
H 2.8851 -0.6299 2.0383
C 0.7430 1.1493 1.8976
S 2.7123 -0.6212 -0.7575
H -0.6446 1.2793 -4.3181
C -1.8796 1.3482 -2.5763
H 0.2488 0.3987 4.4927
H -0.4903 -2.9685 -1.1789
H -1.7878 -0.7684 0.0394
H 1.9135 -2.0868 2.3111
H -0.1448 -0.7533 2.3231
C -0.8820 0.8138 -3.3751
C 1.9157 -1.0916 1.8601
C 1.0391 -0.1735 4.0077
N -2.6005 2.5389 -3.0453
H 1.7015 1.6588 2.0117
H 1.9886 0.3194 4.2232
C -2.2220 0.8026 -1.3481
H 1.0646 -1.1665 4.4563
C 1.7301 -1.2500 0.3808
O 0.6222 -1.9639 0.1427
H -0.0190 1.7472 2.3974
C 0.8063 -0.2465 2.5045
H 0.6008 -0.7267 -3.5100
H 0.5072 1.1223 0.8337
O -2.2782 3.0068 -4.1270
O -3.4800 2.9878 -2.3249
C -0.2020 -0.3080 -2.9193
H 1.0392 -2.3467 -1.8516
C 0.1864 -2.1177 -1.2157
H -3.0048 1.2563 -0.7616
C -1.5401 -0.3247 -0.9154
C -0.5286 -0.8856 -1.6956

Vibrational wavenumbers, cm⁻¹: 12, 29, 37, 50, 59, 78, 98, 134, 202, 226, 236, 254, 268, 292, 323, 364, 375, 385, 412, 416, 429, 501, 528, 592, 620, 638, 661, 704, 752, 780, 818, 835, 851, 866, 876, 889, 936, 967, 980, 982, 996, 1015, 1025, 1037, 1112, 1122, 1133, 1148, 1196, 1197, 1222, 1233, 1244, 1275, 1300, 1329, 1340, 1348, 1374, 1378, 1386, 1410, 1412, 1427, 1451, 1477, 1489, 1493, 1500, 1511, 1514, 1536, 1587, 1652, 1658, 3029, 3030, 3039, 3043, 3076, 3102, 3106, 3112, 3114, 3120, 3134, 3190, 3195, 3235, 3236
Zero-point energy: 674.3 kJ/mol
Entropy at 298.15 K (vibrations below 60 cm^-1 counted as 60): 555.3 J/(mol K)
Rotational constants (GHz): 0.695, 0.227, 0.197

CC(C)COC(=S)CC(C)(C)C, C10H20OS

32
CC(C)COC(=S)CC(C)(C)C C10H20OS
C 0.1720 -0.8637 -2.8344
H 1.6219 1.4239 0.8086
H -1.9341 -0.9240 -2.3614
H -0.2106 -1.5946 -4.8329
H 1.1049 -2.4360 -4.0119
H -1.1572 0.6071 -1.9498
H -0.8116 2.0036 0.3570
C -1.1279 1.2895 1.1188
H 0.9022 -0.1151 -3.1529
H -1.3799 0.3892 3.6843
H -1.4072 0.3635 0.6168
C 1.2913 0.6182 1.4679
C -0.0258 1.0584 2.1491
H -0.7307 -0.9264 2.7009
H -2.0166 1.6867 1.6112
O 0.8150 -0.3574 -0.5935
C 0.2730 2.3728 2.8687
H 2.0442 0.4623 2.2385
C 0.6492 -1.4413 -1.5199
C 0.1255 -1.9793 -3.8712
C 1.1982 -0.6377 0.6505
H -0.6171 2.7308 3.3874
C -0.4884 0.0249 3.1718
S 1.5179 -2.1370 1.2167
H -1.5181 0.2231 -3.6348
H -0.0724 -2.1496 -1.1067
H -0.5710 -2.7613 -3.5634
H 0.2843 -0.1609 3.9186
C -1.1878 -0.1951 -2.6845
H 0.5877 3.1433 2.1635
H 1.6042 -1.9587 -1.6201
H 1.0649 2.2408 3.6072

Vibrational wavenumbers, cm⁻¹: 29, 46, 56, 80, 131, 137, 213, 225, 232, 240, 256, 264, 279, 288, 305, 349, 376, 390, 411, 426, 437, 475, 562, 650, 769, 797, 855, 903, 923, 929, 936, 954, 956, 965, 973, 990, 1029, 1054, 1078, 1150, 1168, 1193, 1211, 1233, 1253, 1275, 1278, 1300, 1331, 1345, 1358, 1381, 1402, 1407, 1409, 1416, 1429, 1433, 1476, 1484, 1488, 1490, 1494, 1499, 1507, 1511, 1512, 1513, 1520, 1523, 3024, 3027, 3030, 3032, 3032, 3035, 3043, 3044, 3094, 3100, 3102, 3103, 3103, 3108, 3108, 3112, 3115, 3119, 3121, 3128
Zero-point energy: 750.9 kJ/mol
Entropy at 298.15 K (vibrations below 60 cm^-1 counted as 60): 509.6 J/(mol K)
Rotational constants (GHz): 1.197, 0.451, 0.365